# Bond dissociation enthalpies, computed (gas phase, 298.15 K, from a machine-learned potential, ±2 kJ/mol)

## CN(C)c1ccnc(S)n1

bond: radicals formed; bond dissociation enthalpy (kJ/mol)
C-H: CN(C)c1[c]cnc(S)n1 + [H]; 473.8
C-H: CN(C)c1c[c]nc(S)n1 + [H]; 449.2
C-N: C[N]C + Sc1n[c]ccn1; 418.8
C-H: [CH2]N(C)c1ccnc(S)n1 + [H]; 382.2
S-H: CN(C)c1ccnc([S])n1 + [H]; 374.0
C-S: CN(C)c1ccn[c]n1 + [SH]; 363.1
C-N: [CH3] + C[N]c1ccnc(S)n1; 332.9

## C#Cc1cccc(C(=O)OCC(=O)O)c1

C-C: [C]#C + O=C(O)COC(=O)c1c[c]ccc1; 584.3
C-H: [C]#Cc1cccc(C(=O)OCC(=O)O)c1 + [H]; 549.6
C-H: C#Cc1[c]c(C(=O)OCC(=O)O)ccc1 + [H]; 481.4
C-H: C#Cc1cc[c]c(C(=O)OCC(=O)O)c1 + [H]; 478.0
C-H: C#Cc1[c]ccc(C(=O)OCC(=O)O)c1 + [H]; 477.6
C-H: C#Cc1c[c]cc(C(=O)OCC(=O)O)c1 + [H]; 474.1
O-H: C#Cc1cccc(C(=O)OCC([O])=O)c1 + [H]; 465.9
C-O: C#Cc1cccc(C(=O)OC[C]=O)c1 + [OH]; 456.7
C-C: C#Cc1c[c]ccc1 + O=[C]OCC(=O)O; 456.3
C-O: C#Cc1cccc([C]=O)c1 + [O]CC(=O)O; 424.1
C-H: C#Cc1cccc(C(=O)O[CH]C(=O)O)c1 + [H]; 386.3
C-C: C#Cc1cccc(C(=O)O[CH2])c1 + O=[C]O; 373.8
C-O: C#Cc1cccc(C([O])=O)c1 + [CH2]C(=O)O; 347.1

## CC(C)c1cc(F)[nH]n1

C-F: CC(C)c1c[c][nH]n1 + [F]; 535.5
C-H: CC(C)c1[c]c(F)[nH]n1 + [H]; 508.2
C-C: C[CH]C + Fc1c[c]n[nH]1; 447.7
C-H: [CH2]C(C)c1cc(F)[nH]n1 + [H]; 426.4
N-H: CC(C)C1=N[N]C(F)=C1 + [H]; 415.9
C-H: C[C](C)c1cc(F)[nH]n1 + [H]; 364.7
C-C: [CH3] + C[CH]c1cc(F)[nH]n1; 328.7